Enthalpies of isomers of C14H22N4 (computed, isolated molecules, 298.15 K, from a machine-learned potential, ±0.3 kcal/mol)

isomer: enthalpy above the lowest of these (kcal/mol)
- CC(C)[C@@H]1N[C@@H]2CCN[C@H]2[C@H]1Nc1ccncc1: 11.5
- CC(C)[C@@H]1N[C@@H]2CCN[C@H]2[C@@H]1Nc1ccncc1: 13.8
- CC(C)[C@@H]1N[C@@H]2CCN[C@@H]2[C@H]1Nc1ccncc1: 0.0
- CC(C)[C@@H]1N[C@H]2CCN[C@@H]2[C@@H]1Nc1ccncc1: 14.2